Calculated heats of reaction (isolated molecules, 298.15 K, machine-learned potential, ±3 kJ/mol)

reaction: type; ΔH (kJ/mol)
C=CC=C(F)C(=O)c1ccc(Cl)cc1 + water, O ⇌ C=CC=C(F)C(O)(O)c1ccc(Cl)cc1: hydration of the carbonyl group; -13
C=CC=C(F)C(=O)c1ccc(Cl)cc1 + bromine, BrBr ⇌ O=C(C(F)=CC(Br)CBr)c1ccc(Cl)cc1: addition of bromine to the C=C bond; -100
C=CC=C(F)C(=O)c1ccc(Cl)cc1 + water, O ⇌ O=C(C(F)=CCCO)c1ccc(Cl)cc1: addition of water to the C=C bond; -22
C=CC=C(F)C(=O)c1ccc(Cl)cc1 + hydrogen chloride, Cl ⇌ C=CC(Cl)C(F)C(=O)c1ccc(Cl)cc1: addition of hydrogen chloride to the C=C bond; -28
C=CC=C(F)C(=O)c1ccc(Cl)cc1 + hydrogen bromide, Br ⇌ C=CCC(F)(Br)C(=O)c1ccc(Cl)cc1: addition of hydrogen bromide to the C=C bond; -44
C=CC=C(F)C(=O)c1ccc(Cl)cc1 + hydrogen, [H][H] ⇌ C=CCC(F)C(=O)c1ccc(Cl)cc1: hydrogenation of the C=C bond; -97
C=CC=C(F)C(=O)c1ccc(Cl)cc1 + hydrogen cyanide, C#N ⇌ C=CC=C(F)C(O)(C#N)c1ccc(Cl)cc1: addition of hydrogen cyanide to the carbonyl group; -27
C=CC=C(F)C(=O)c1ccc(Cl)cc1 + 1,3-butadiene, C=CC=C ⇌ C=CC1CC=CCC1(F)C(=O)c1ccc(Cl)cc1: Diels-Alder reaction with 1,3-butadiene; -156